# Conformers of CO[C@]12CCC[C@H]1[C@@]1([Si](C)(C)C)SCCC[C@@H]21 (computed, isolated molecules, atoms numbered as in the SMILES, hydrogens last, from a machine-learned potential, ±0.004 eV)

conformer	shape	relative energy (eV)
1	C1-O2-C3-C4 -66°; C7-C8-Si9-C10 59°	0.000
2	C1-O2-C3-C4 -79°; C7-C8-Si9-C10 -178°	0.048
3	C1-O2-C3-C4 158°; C7-C8-Si9-C10 61°	0.082
4	C1-O2-C3-C4 57°; C7-C8-Si9-C10 -178°	0.086